Isomers, calculated (isolated molecules, 298.15 K, ±0.4 kcal/mol)

C13H20N2O

isomer,ΔH relative to the lowest isomer listed (kcal/mol)
CN(C)[C@H]1CN[C@H](COc2ccccc2)C1,0.1
CN(C)[C@H]1CN[C@@H](COc2ccccc2)C1,0.0

C9H14Si

isomer	ΔH relative to the lowest isomer listed (kcal/mol)
CC[C@H]([SiH3])c1ccccc1	29.3
trimethylsilylbenzene, C[Si](C)(C)c1ccccc1	0.0